Reaction enthalpies from bond strengths (calculated, isolated molecules, 298.15 K, bond dissociation enthalpies in kJ/mol, from a machine-learned potential, ±2 kJ/mol):

CC(C)(C)C1C=CC=CC1=O + chlorine, ClCl -> CC(C)(Cl)C1C=CC=CC1=O + chloromethane, CCl; broken C-C in CC(C)(C)C1C=CC=CC1=O 357.5, Cl-Cl in chlorine, ClCl 242.0; formed C-Cl in CC(C)(Cl)C1C=CC=CC1=O 346.2, C-Cl in chloromethane, CCl 349.7; ΔH 599.5 - 695.9 = -96.4 kJ/mol